## Vibrations of CO/C(=N/O)[C@]1(C(F)(F)F)C[C@H](O)C[C@@H]1CNC=O, C10H15F3N2O4, computed (gas phase, harmonic)

Frequencies (harmonic, cm-1): 50, 55, 69, 79, 106, 127, 142, 171, 179, 194, 210, 227, 236, 248, 268, 291, 298, 309, 329, 338, 352, 366, 369, 428, 444, 472, 518, 558, 568, 591, 623, 690, 706, 721, 754, 759, 780, 834, 856, 912, 943, 963, 997, 1014, 1026, 1035, 1050, 1054, 1090, 1108, 1115, 1154, 1185, 1190, 1206, 1223, 1230, 1240, 1247, 1260, 1277, 1293, 1312, 1322, 1337, 1356, 1370, 1372, 1403, 1409, 1423, 1427, 1489, 1492, 1494, 1501, 1512, 1515, 1586, 1702, 1757, 2988, 3035, 3056, 3058, 3072, 3108, 3110, 3121, 3141, 3157, 3170, 3171, 3549, 3839, 3848
Zero-point energy: 702 kJ/mol
Entropy at 298.15 K (vibrations below 60 cm^-1 counted as 60): 572.4 J/(mol K)
Rotational constants (GHz): 0.476, 0.406, 0.303